## Isomers (calculated, gas phase, 298.15 K)

### C8H16ClNO2S (±1 kJ/mol)

{"isomer": "CS(=O)(=O)[C@]1(CN)CC[C@H](Cl)CC1", "delta_h_relative_to_the_lowest_isomer_listed_kj_per_mol": 0.0}
{"isomer": "CS(=O)(=O)[C@]1(CN)CC[C@@H](Cl)CC1", "delta_h_relative_to_the_lowest_isomer_listed_kj_per_mol": 2.5}

### C3H5NO3 (±0.7 kJ/mol)

{"isomer": "O=[N+]([O-])C/C=C/O", "delta_h_relative_to_the_lowest_isomer_listed_kj_per_mol": 10.5}
{"isomer": "O=[N+]([O-])C/C=C\\O", "delta_h_relative_to_the_lowest_isomer_listed_kj_per_mol": 0.0}

### C13H12BrNO (±1.1 kJ/mol)

{"isomer": "C=C[C@@H](Br)OC/C=C\\c1ccc(C#N)cc1", "delta_h_relative_to_the_lowest_isomer_listed_kj_per_mol": 6.4}
{"isomer": "C=C[C@@H](Br)OC/C=C/c1ccc(C#N)cc1", "delta_h_relative_to_the_lowest_isomer_listed_kj_per_mol": 0.0}

### C8H11F3O3 (±1 kJ/mol)

{"isomer": "C=C[C@@H](CO)OC/C=C/OC(F)(F)F", "delta_h_relative_to_the_lowest_isomer_listed_kj_per_mol": 0.0}
{"isomer": "C=C[C@@H](CO)OC/C=C\\OC(F)(F)F", "delta_h_relative_to_the_lowest_isomer_listed_kj_per_mol": 2.4}

### C16H15NO4 (±4 kJ/mol)

{"isomer": "CNc1ccc(OC(=O)c2cccc(C(=O)OC)c2)cc1", "delta_h_relative_to_the_lowest_isomer_listed_kj_per_mol": 71.7}
{"isomer": "CCOc1cccc(C(=O)Nc2ccccc2C(=O)O)c1", "delta_h_relative_to_the_lowest_isomer_listed_kj_per_mol": 0.0}
{"isomer": "COc1ccccc1OC[C@@H](O)c1cc2occc2cn1", "delta_h_relative_to_the_lowest_isomer_listed_kj_per_mol": 234.8}

### C10H17NO2S (±3 kJ/mol)

{"isomer": "C=C[C@@H]1CC[C@H](C)SC[C@@H]([N+](=O)[O-])C1", "delta_h_relative_to_the_lowest_isomer_listed_kj_per_mol": 322.2}
{"isomer": "CC(=O)N[C@@H]1CCC[C@@]2(S)C[C@@H](O)[C@@H]12", "delta_h_relative_to_the_lowest_isomer_listed_kj_per_mol": 0.0}